**Calculated electron affinities of radicals (isolated molecules, 298.15 K, ±2 kJ/mol)**

radical: anion; electron affinity (kJ/mol)
CC(C#N)CC[NH]: CC(C#N)CC[NH-]; 121.8
C[C](C#N)CCN: C[C-](C#N)CCN; 131.8
CC(C)CNC(=O)[CH]CN: CC(C)CNC(=O)[CH-]CN; 148.6
[CH2]C(=O)C=COCC=C: C=CCOC=CC([CH2-])=O; 185.0
[CH2]C(=O)Oc1ncc(N)cn1: [CH2-]C(=O)Oc1ncc(N)cn1; 197.0
CC(=O)Oc1ncc([NH])cn1: CC(=O)Oc1ncc([NH-])cn1; 231.9
C#Cc1ccc2nc([NH])[nH]c2c1: C#Cc1ccc2nc([NH-])[nH]c2c1; 237.4
C#CC[CH]C(=O)C=CC(F)F: C#CC[CH-]C(=O)C=CC(F)F; 249.4
CC(C)C[N]C(=O)CCN: CC(C)C[N-]C(=O)CCN; 271.3
C#Cc1ccc2c(c1)[N]C(N)=N2: C#Cc1ccc2nc(N)[n-]c2c1; 275.5
[CH2]S(=O)(=O)C(C=O)NC(=O)c1ccccc1: [CH2-]S(=O)(=O)C(C=O)NC(=O)c1ccccc1; 276.1
[C]#Cc1ccc2nc(N)[nH]c2c1: [C-]#Cc1ccc2nc(N)[nH]c2c1; 282.3
[O]c1cccc(S(=O)(=O)NC[N+](=O)[O-])c1: O=[N+]([O-])CNS(=O)(=O)c1cccc([O-])c1; 298.3
CS(=O)(=O)[C](C=O)NC(=O)c1ccccc1: CS(=O)(=O)[C-](C=O)NC(=O)c1ccccc1; 304.5
[C]#CCCC(=O)C=CC(F)F: [C-]#CCCC(=O)C=CC(F)F; 333.9
O=[N+]([O-])C[N]S(=O)(=O)c1cccc(O)c1: O=[N+]([O-])C[N-]S(=O)(=O)c1cccc(O)c1; 388.7
CS(=O)(=O)C(C=O)[N]C(=O)c1ccccc1: CS(=O)(=O)C(C=O)[N-]C(=O)c1ccccc1; 390.0